Relaxed molecules: computed positions (Å); atoms in no particular order

C1: at (1.199, -0.131, 2.704)
C2: at (-0.379, -0.947, -1.634)
H3: at (0.851, 2.415, 1.693)
C4: at (1.579, 0.408, 1.327)
H5: at (2.042, 2.316, 0.396)
H6: at (0.265, 0.318, 3.047)
H7: at (1.973, 0.106, 3.434)
O8: at (-2.759, -0.212, -1.488)
C9: at (0.586, 0.007, 0.277)
C10: at (1.771, 1.924, 1.374)
H11: at (1.753, -1.174, -1.080)
C12: at (-1.444, -0.309, -1.085)
F13: at (-2.447, -0.352, -3.690)
S14: at (-1.069, 0.516, 0.376)
F15: at (-2.929, -2.136, -2.601)
F16: at (-4.401, -0.582, -2.821)
H17: at (1.063, -1.212, 2.680)
H18: at (-0.407, -1.517, -2.547)
C19: at (-3.118, -0.819, -2.640)
C20: at (0.790, -0.753, -0.834)
H21: at (2.525, -0.050, 1.025)
H22: at (2.555, 2.186, 2.085)

Bonds of each atom but hydrogen, with their lengths:
C1: C4 1.527, H6 1.092, H7 1.090, H17 1.090
C2: C12 1.357, H18 1.077, C20 1.430
C4: C1 1.527, C9 1.500, C10 1.529, H21 1.094
O8: C12 1.379, C19 1.351
C9: C4 1.500, S14 1.734, C20 1.361
C10: H3 1.091, C4 1.529, H5 1.088, H22 1.090
C12: C2 1.357, O8 1.379, S14 1.719
F13: C19 1.331
S14: C9 1.734, C12 1.719
F15: C19 1.331
F16: C19 1.317
C19: O8 1.351, F13 1.331, F15 1.331, F16 1.317
C20: C2 1.430, C9 1.361, H11 1.079

Aromatic bonds: C2:C12, C2:C20, C9:S14, C9:C20, C12:S14

SMILES: CC(C)c1ccc(OC(F)(F)F)s1

Atoms in the order of the SMILES: C10, C4, C1, C9, C20, C2, C12, O8, C19, F16, F13, F15, S14


C1: at (0.793, -3.353, 0.883)
H2: at (0.266, -5.322, 1.423)
N3: at (0.475, 1.235, -0.764)
H4: at (1.566, -5.206, 0.241)
C5: at (0.699, -0.103, -0.529)
C6: at (1.144, -4.747, 1.134)
H7: at (0.605, 1.523, -1.720)
C8: at (0.146, -0.837, 0.457)
H9: at (-2.587, 3.391, -1.253)
C10: at (0.508, -2.196, 0.674)
H11: at (1.879, -4.828, 1.933)
H12: at (0.264, 3.927, -0.258)
C13: at (-0.636, 3.356, -0.464)
H14: at (1.420, -0.559, -1.194)
C15: at (-0.605, 1.914, -0.077)
H16: at (-0.586, -0.405, 1.126)
C17: at (-1.685, 3.946, -1.036)
H18: at (-1.670, 4.995, -1.291)
H19: at (-0.420, 1.826, 0.997)
H20: at (-1.576, 1.445, -0.279)

Bonds of each atom but hydrogen, with their lengths:
C1: C6 1.459, C10 1.210
N3: C5 1.377, H7 1.007, C15 1.449
C5: N3 1.377, C8 1.348, H14 1.082
C6: C1 1.459, H2 1.089, H4 1.089, H11 1.089
C8: C5 1.348, C10 1.423, H16 1.082
C10: C1 1.210, C8 1.423
C13: H12 1.086, C15 1.493, C17 1.333
C15: N3 1.449, C13 1.493, H19 1.093, H20 1.097
C17: H9 1.081, C13 1.333, H18 1.080

Double bonds: C5=C8, C13=C17
Triple bond: C1#C10

C5=C8 E: N3 and C10 on opposite sides

SMILES: C=CCN/C=C/C#CC

Atoms in the order of the SMILES: C17, C13, C15, N3, C5, C8, C10, C1, C6


C1: at (1.505, -1.111, 1.161)
H2: at (0.088, -2.078, 2.512)
H3: at (2.352, -0.429, 1.269)
H4: at (1.838, -2.022, 0.669)
H5: at (1.028, 1.312, 1.088)
C6: at (-0.750, 1.406, -0.067)
H7: at (0.311, 0.894, -2.449)
O8: at (0.483, -0.559, 0.365)
C9: at (-1.808, 0.727, -0.878)
H10: at (-2.796, 1.041, -0.544)
F11: at (0.716, -0.339, 3.237)
H12: at (-1.732, -0.358, -0.766)
O13: at (-1.749, 1.077, -2.252)
C14: at (-0.618, 0.525, -2.889)
H15: at (-0.626, -0.568, -2.820)
F16: at (1.961, -2.139, 3.204)
H17: at (-0.664, 0.821, -3.933)
C18: at (0.990, -1.467, 2.535)
H19: at (-0.809, 2.479, 0.053)
C20: at (0.283, 0.789, 0.501)

Bonds of each atom but hydrogen, with their lengths:
C1: H3 1.093, H4 1.088, O8 1.408, C18 1.510
C6: C9 1.496, H19 1.081, C20 1.331
O8: C1 1.408, C20 1.370
C9: C6 1.496, H10 1.089, H12 1.093, O13 1.419
F11: C18 1.357
O13: C9 1.419, C14 1.411
C14: H7 1.092, O13 1.411, H15 1.095, H17 1.086
F16: C18 1.357
C18: C1 1.510, H2 1.090, F11 1.357, F16 1.357
C20: H5 1.083, C6 1.331, O8 1.370

Double bond: C6=C20

C6=C20 Z: C9 and O8 on the same side

SMILES: COC/C=C\OCC(F)F

Atoms in the order of the SMILES: C14, O13, C9, C6, C20, O8, C1, C18, F11, F16